Conformers, computed (gas phase, atoms numbered as in the SMILES, hydrogens last, ±0.4 kJ/mol)

CC(=O)c1cccc(CCC(C)C)c1:

{"conformer": "1", "shape": "C1-C2-C4-C5 3°; C7-C8-C9-C10 71°; C8-C9-C10-C11 61°; C9-C10-C11-C12 -175°", "relative_energy_kj_per_mol": 0.00}
{"conformer": "2", "shape": "C1-C2-C4-C5 2°; C7-C8-C9-C10 108°; C8-C9-C10-C11 -61°; C9-C10-C11-C12 174°", "relative_energy_kj_per_mol": 0.29}
{"conformer": "3", "shape": "C1-C2-C4-C5 178°; C7-C8-C9-C10 -72°; C8-C9-C10-C11 -61°; C9-C10-C11-C12 -63°", "relative_energy_kj_per_mol": 0.46}
{"conformer": "4", "shape": "C1-C2-C4-C5 -179°; C7-C8-C9-C10 109°; C8-C9-C10-C11 -61°; C9-C10-C11-C12 -62°", "relative_energy_kj_per_mol": 0.82}
{"conformer": "5", "shape": "C1-C2-C4-C5 -1°; C7-C8-C9-C10 -87°; C8-C9-C10-C11 -176°; C9-C10-C11-C12 -62°", "relative_energy_kj_per_mol": 1.03}

CCc1cc2c(C(F)F)c(Cl)[nH]c2nn1:

{"conformer": "1", "shape": "C1-C2-C3-C4 101°; C5-C6-C7-F8 -58°", "relative_energy_kj_per_mol": 0.00}
{"conformer": "2", "shape": "C1-C2-C3-C4 90°; C5-C6-C7-F8 57°", "relative_energy_kj_per_mol": 0.08}
{"conformer": "3", "shape": "C1-C2-C3-C4 -158°; C5-C6-C7-F8 56°", "relative_energy_kj_per_mol": 3.95}
{"conformer": "4", "shape": "C1-C2-C3-C4 -101°; C5-C6-C7-F8 -121°", "relative_energy_kj_per_mol": 9.00}

CO[C@@](O)(S)C[N+](=O)[O-]:

{"conformer": "1", "shape": "C1-O2-C3-O4 -50°; O2-C3-O4-H13 -75°; O2-C3-S5-H14 46°; O2-C3-C6-N7 57°; C3-C6-N7-O8 -130°; hydrogen bond O4-H···O9 1.94 Å", "relative_energy_kj_per_mol": 0.00}
{"conformer": "2", "shape": "C1-O2-C3-O4 -49°; O2-C3-O4-H13 -74°; O2-C3-S5-H14 -150°; O2-C3-C6-N7 59°; C3-C6-N7-O8 49°; hydrogen bond O4-H···O8 1.92 Å", "relative_energy_kj_per_mol": 2.15}
{"conformer": "3", "shape": "C1-O2-C3-O4 -57°; O2-C3-O4-H13 101°; O2-C3-S5-H14 168°; O2-C3-C6-N7 165°; C3-C6-N7-O8 61°", "relative_energy_kj_per_mol": 16.54}
{"conformer": "4", "shape": "C1-O2-C3-O4 39°; O2-C3-O4-H13 81°; O2-C3-S5-H14 169°; O2-C3-C6-N7 167°; C3-C6-N7-O8 -114°", "relative_energy_kj_per_mol": 20.73}
{"conformer": "5", "shape": "C1-O2-C3-O4 -172°; O2-C3-O4-H13 -70°; O2-C3-S5-H14 68°; O2-C3-C6-N7 48°; C3-C6-N7-O8 60°; hydrogen bond O4-H···O8 2.04 Å", "relative_energy_kj_per_mol": 21.18}

CSC[C@@H](C)[N+](=O)[O-]:

{"conformer": "1", "shape": "C1-S2-C3-C4 81°; S2-C3-C4-C5 172°; C3-C4-N6-O7 -58°", "relative_energy_kj_per_mol": 0.00}
{"conformer": "2", "shape": "C1-S2-C3-C4 75°; S2-C3-C4-C5 69°; C3-C4-N6-O7 114°", "relative_energy_kj_per_mol": 1.06}
{"conformer": "3", "shape": "C1-S2-C3-C4 -85°; S2-C3-C4-C5 -58°; C3-C4-N6-O7 65°", "relative_energy_kj_per_mol": 1.36}
{"conformer": "4", "shape": "C1-S2-C3-C4 -98°; S2-C3-C4-C5 65°; C3-C4-N6-O7 116°", "relative_energy_kj_per_mol": 4.85}
{"conformer": "5", "shape": "C1-S2-C3-C4 179°; S2-C3-C4-C5 68°; C3-C4-N6-O7 122°", "relative_energy_kj_per_mol": 5.65}

FC(F)(F)[C@@H]1CCN(Br)C1:

{"conformer": "1", "shape": "F1-C2-C5-C6 -66°", "relative_energy_kj_per_mol": 0.00}
{"conformer": "2", "shape": "F1-C2-C5-C6 -66°", "relative_energy_kj_per_mol": 0.18}
{"conformer": "3", "shape": "F1-C2-C5-C6 -178°", "relative_energy_kj_per_mol": 2.67}

C[S@@](=O)COC(=O)OCS:

{"conformer": "1", "shape": "C1-S2-C4-O5 63°; S2-C4-O5-C6 85°; C4-O5-C6-O7 2°; O5-C6-O8-C9 177°; C6-O8-C9-S10 -76°", "relative_energy_kj_per_mol": 0.00}
{"conformer": "2", "shape": "C1-S2-C4-O5 65°; S2-C4-O5-C6 91°; C4-O5-C6-O7 3°; O5-C6-O8-C9 -177°; C6-O8-C9-S10 77°", "relative_energy_kj_per_mol": 0.67}
{"conformer": "3", "shape": "C1-S2-C4-O5 64°; S2-C4-O5-C6 173°; C4-O5-C6-O7 0°; O5-C6-O8-C9 178°; C6-O8-C9-S10 -76°", "relative_energy_kj_per_mol": 4.44}
{"conformer": "4", "shape": "C1-S2-C4-O5 -174°; S2-C4-O5-C6 101°; C4-O5-C6-O7 11°; O5-C6-O8-C9 -178°; C6-O8-C9-S10 77°", "relative_energy_kj_per_mol": 5.13}
{"conformer": "5", "shape": "C1-S2-C4-O5 174°; S2-C4-O5-C6 174°; C4-O5-C6-O7 1°; O5-C6-O8-C9 -178°; C6-O8-C9-S10 76°", "relative_energy_kj_per_mol": 7.76}